# Conformers of CC(=O)N[C@@H]1CC[C@H](OC(C)=O)C1=O, computed (isolated molecules, atoms numbered as in the SMILES, hydrogens last, ±0.1 kcal/mol)

| conformer | shape | relative energy (kcal/mol) |
| --- | --- | --- |
| 1 | C1-C2-N4-C5 -174°; C2-N4-C5-C6 -81°; C7-C8-O9-C10 -67°; C8-O9-C10-C11 -179° | 0.00 |
| 2 | C1-C2-N4-C5 -175°; C2-N4-C5-C6 -78°; C7-C8-O9-C10 152°; C8-O9-C10-C11 175° | 0.91 |
| 3 | C1-C2-N4-C5 -173°; C2-N4-C5-C6 -78°; C7-C8-O9-C10 85°; C8-O9-C10-C11 179° | 0.92 |
| 4 | C1-C2-N4-C5 -172°; C2-N4-C5-C6 -77°; C7-C8-O9-C10 85°; C8-O9-C10-C11 180° | 0.93 |
| 5 | C1-C2-N4-C5 -172°; C2-N4-C5-C6 -75°; C7-C8-O9-C10 167°; C8-O9-C10-C11 174° | 1.20 |